# Conformers of C=C(C)CCCB(O)O, calculated (gas phase, atoms numbered as in the SMILES, hydrogens last, ±0.1 kcal/mol)

| conformer | shape | ΔE (kcal/mol) |
| --- | --- | --- |
| 1 | C1-C2-C4-C5 127°; C2-C4-C5-C6 -55°; C4-C5-C6-B7 -58°; C5-C6-B7-O8 87°; C6-B7-O8-H21 -2° | 0.00 |
| 2 | C1-C2-C4-C5 115°; C2-C4-C5-C6 -65°; C4-C5-C6-B7 94°; C5-C6-B7-O8 102°; C6-B7-O8-H21 2° | 3.34 |
| 3 | C1-C2-C4-C5 119°; C2-C4-C5-C6 -57°; C4-C5-C6-B7 -65°; C5-C6-B7-O8 -19°; C6-B7-O8-H21 -178° | 3.85 |
| 4 | C1-C2-C4-C5 57°; C2-C4-C5-C6 61°; C4-C5-C6-B7 -77°; C5-C6-B7-O8 -60°; C6-B7-O8-H21 179° | 5.56 |